Bonds broken and formed, calculated (isolated molecules, 298.15 K, bond dissociation enthalpies in kJ/mol, machine-learned potential, ±2 kJ/mol)

N#Cc1cc(C2CC2)no1 + water, O -> N#Cc1cc(O)no1 + cyclopropane, C1CC1; broken C-C in N#Cc1cc(C2CC2)no1 503.3, O-H in water, O 496.4; formed C-O in N#Cc1cc(O)no1 494.0, C-H in cyclopropane, C1CC1 454.7; ΔH 999.7 - 948.7 = 51.0 kJ/mol